Geometry, calculated (gas phase, Å, at the energy minimum):

c1cc(NC[C@]23CCc4nnncc4[C@@H]2CC3)c[nH]1, C14H17N5

Rotational constants (GHz): 0.556, 0.451, 0.322

36
c1cc(NC[C@]23CCc4nnncc4[C@@H]2CC3)c[nH]1 C14H17N5
C -2.5488 1.1427 0.0020
N 2.5503 -1.5982 1.5660
H 2.4948 -2.4878 2.0259
C 1.9045 0.3661 0.7671
C 1.6312 -0.5971 1.7171
H 0.8493 -0.6755 2.4515
H -3.2320 1.1978 -0.8462
C 3.4019 -1.3024 0.5417
C -0.6594 2.1426 -1.7119
C -1.1229 1.2904 -0.4982
C -0.2366 1.5546 0.7319
C -0.8164 0.0613 -1.3792
N -0.6343 -3.2296 1.2063
C -2.6974 -0.2434 0.7074
H -1.4870 2.3869 -2.3781
H 1.0086 -2.2262 -1.4101
H 1.6261 2.3448 1.0043
C 0.2349 -2.1992 -0.6547
H -0.5313 2.5497 1.0745
C -1.5994 -1.2656 0.4713
H -2.7729 -0.1247 1.7877
C -0.6736 -1.1678 -0.5695
C 0.1494 0.9117 -2.2223
H 0.1542 0.7219 -3.2930
C 3.0319 -0.0829 0.0257
N -1.5443 -2.2734 1.3452
H -3.6364 -0.7077 0.4006
H -2.8351 1.9315 0.7006
H -1.7148 -0.0709 -1.9942
H -0.0883 3.0391 -1.4810
N 1.2034 1.5752 0.5091
H 3.5111 0.4419 -0.7830
H -0.5110 0.8640 1.5366
N 0.2368 -3.2169 0.2146
H 1.1601 0.9216 -1.8295
H 4.1934 -1.9743 0.2638

CCOB(O)n1nnc(N(OCc2ccccc2)C(C)(C)C)n1, C14H22BN5O3

Rotational constants (GHz): 0.473, 0.118, 0.101

45
CCOB(O)n1nnc(N(OCc2ccccc2)C(C)(C)C)n1 C14H22BN5O3
O 1.1733 -4.5063 -1.7685
H 1.6783 3.6136 1.4581
H -5.1021 4.4610 1.1430
H -6.6860 2.5686 0.9870
H 4.0292 -6.5194 0.4986
N 0.3564 1.0914 -0.3362
C -3.4989 3.3958 0.1926
H 3.5594 -5.2523 -1.6037
H -0.0369 3.2567 1.2321
O 3.0069 -3.5193 -0.6145
C 1.3213 1.6698 0.6357
H -1.6727 1.4475 -1.8218
N -0.1819 -2.0816 -1.5548
H 0.2971 -4.2642 -2.0851
H -5.9687 0.4406 -0.0501
C 0.4342 -0.2567 -0.6632
C 0.9530 3.1407 0.7973
H 0.2341 0.9970 2.3770
C -3.0904 2.2028 -0.3972
N 1.0430 -2.1923 -1.0463
H -2.8024 4.2219 0.2596
H 2.7341 2.0322 -0.9585
B 1.7826 -3.4731 -1.1457
C 3.4135 -5.6210 0.5157
H 3.4022 2.1538 0.6732
H -3.6612 0.2089 -0.9289
C -5.6811 2.4660 0.6025
H 3.0802 0.5653 -0.0280
H 0.9831 3.6502 -0.1658
N 1.4621 -1.0607 -0.4632
O -0.9752 1.3304 0.1137
H 4.8023 -4.4435 -0.6387
C 1.2496 0.9604 1.9850
C -4.7912 3.5303 0.6899
H 1.5617 -0.0786 1.8972
H 2.3681 -5.9215 0.4764
N -0.5892 -0.8723 -1.3335
C 3.7568 -4.7404 -0.6626
C -5.2772 1.2685 0.0186
C 2.7228 1.5876 0.0365
H 1.9115 1.4569 2.6943
H -1.2160 3.0031 -1.0832
H 3.5943 -5.0932 1.4499
C -1.6934 2.0378 -0.9060
C -3.9868 1.1377 -0.4786

CC(=O)CN(C(=O)O)c1ccc(N)cc1, C10H12N2O3

Rotational constants (GHz): 1.127, 0.366, 0.308

27
CC(=O)CN(C(=O)O)c1ccc(N)cc1 C10H12N2O3
H 3.6451 -2.1847 -2.3979
C 1.7882 0.2521 -0.7519
C -0.8260 -0.9171 0.5366
H 4.1584 -1.0709 -1.0995
O -1.2706 1.5323 -2.0606
H -1.9434 -2.2249 1.8139
N -3.1659 -0.4458 3.3581
C -1.9185 1.1539 2.0303
H 2.4522 1.0524 -1.0790
C -1.0449 1.4326 0.9902
H -1.4144 1.8625 -2.9536
C -1.6875 -1.1977 1.5883
H 3.7864 -0.4360 -2.6965
C -2.2459 -0.1667 2.3460
N 0.4155 0.6937 -0.8213
O 0.7946 1.3726 -2.9529
C -0.4982 0.4005 0.2361
H -2.3499 1.9639 2.6040
H -3.2257 0.2619 4.0707
C 2.0703 -0.9911 -1.5906
C 3.5099 -1.1983 -1.9669
H -0.7918 2.4557 0.7504
H -0.4129 -1.7129 -0.0678
H 2.0240 0.0195 0.2875
H -3.0743 -1.3635 3.7603
C 0.0368 1.2062 -2.0196
O 1.1882 -1.7502 -1.9145